Enthalpies of isomers (computed, isolated molecules, 298.15 K, ±0.009 eV)

C11H20O

| isomer | ΔH relative to the lowest isomer listed (eV) |
| --- | --- |
| CC(C)[C@@H]1CC[C@@H]([C@H]2CO2)CC1 | 0.000 |
| CC(C)[C@@H]1CC[C@H]([C@H]2CO2)CC1 | 0.068 |

C4H6N2O4

| isomer | ΔH relative to the lowest isomer listed (eV) |
| --- | --- |
| N[C@H]1C[C@@H]([N+](=O)[O-])C(=O)O1 | 0.000 |
| N[C@H]1C[C@H]([N+](=O)[O-])C(=O)O1 | 0.016 |

C5H8N2O2S

| isomer | ΔH relative to the lowest isomer listed (eV) |
| --- | --- |
| C[S@](=O)/N=C/C=C/C(N)=O | 0.000 |
| C[S@](=O)/N=C/C=C\C(N)=O | 0.120 |
| C[S@](=O)/N=C\C=C\C(N)=O | 0.206 |
| C[S@](=O)/N=C\C=C/C(N)=O | 0.287 |